## Effects of one substituent (calculated, isolated molecules, 298.15 K, from a machine-learned potential, ±2 kJ/mol)

### Bond dissociation enthalpy

{"substituent": "formyl", "molecule": "O=CCNCCl", "product": "[CH2]C=O + [NH]CCl", "bond_dissociation_enthalpy_kj_per_mol": 334.1}
{"substituent": "carboxy", "molecule": "O=C(O)CNCCl", "product": "[CH2]C(=O)O + [NH]CCl", "bond_dissociation_enthalpy_kj_per_mol": 345.3}
{"substituent": "methoxycarbonyl", "molecule": "COC(=O)CNCCl", "product": "[CH2]C(=O)OC + [NH]CCl", "bond_dissociation_enthalpy_kj_per_mol": 346.5}
{"substituent": "carbamoyl", "molecule": "NC(=O)CNCCl", "product": "[CH2]C(N)=O + [NH]CCl", "bond_dissociation_enthalpy_kj_per_mol": 350.6}
{"substituent": "acetamido", "molecule": "CC(=O)NCNCCl", "product": "[CH2]NC(C)=O + [NH]CCl", "bond_dissociation_enthalpy_kj_per_mol": 352.6}
{"substituent": "H", "molecule": "CNCCl", "product": "[CH3] + [NH]CCl", "bond_dissociation_enthalpy_kj_per_mol": 360.0}
{"substituent": "aminomethyl", "molecule": "NCCNCCl", "product": "[CH2]CN + [NH]CCl", "bond_dissociation_enthalpy_kj_per_mol": 366.3}
{"substituent": "benzyl", "molecule": "ClCNCCc1ccccc1", "product": "[NH]CCl + [CH2]Cc1ccccc1", "bond_dissociation_enthalpy_kj_per_mol": 370.5}

{"substituent": "tert-butyl", "molecule": "CC(C)(C)CC(N)CC(C)(C)C", "product": "CC(C)(C)C[CH]CC(C)(C)C + [NH2]", "bond_dissociation_enthalpy_kj_per_mol": 338.5}
{"substituent": "methylsulfonyl", "molecule": "CC(C)(C)CC(N)CS(C)(=O)=O", "product": "CC(C)(C)C[CH]CS(C)(=O)=O + [NH2]", "bond_dissociation_enthalpy_kj_per_mol": 348.9}
{"substituent": "methylthio", "molecule": "CSCC(N)CC(C)(C)C", "product": "CSC[CH]CC(C)(C)C + [NH2]", "bond_dissociation_enthalpy_kj_per_mol": 349.6}
{"substituent": "aminomethyl", "molecule": "CC(C)(C)CC(N)CCN", "product": "CC(C)(C)C[CH]CCN + [NH2]", "bond_dissociation_enthalpy_kj_per_mol": 349.6}
{"substituent": "cyclopropyl", "molecule": "CC(C)(C)CC(N)CC1CC1", "product": "CC(C)(C)C[CH]CC1CC1 + [NH2]", "bond_dissociation_enthalpy_kj_per_mol": 350.5}
{"substituent": "chloro", "molecule": "CC(C)(C)CC(N)CCl", "product": "CC(C)(C)C[CH]CCl + [NH2]", "bond_dissociation_enthalpy_kj_per_mol": 350.7}
{"substituent": "acetyl", "molecule": "CC(=O)CC(N)CC(C)(C)C", "product": "CC(=O)C[CH]CC(C)(C)C + [NH2]", "bond_dissociation_enthalpy_kj_per_mol": 352.0}
{"substituent": "cyano", "molecule": "CC(C)(C)CC(N)CC#N", "product": "CC(C)(C)C[CH]CC#N + [NH2]", "bond_dissociation_enthalpy_kj_per_mol": 360.0}

### Proton affinity

{"substituent": "trifluoromethyl", "molecule": "CC(C)N1CCN(C(F)(F)F)CC1", "product": "CC(C)N1CC[NH+](C(F)(F)F)CC1", "proton_affinity_kj_per_mol": 873.0}
{"substituent": "mercapto", "molecule": "CC(C)N1CCN(S)CC1", "product": "CC(C)N1CC[NH+](S)CC1", "proton_affinity_kj_per_mol": 912.7}
{"substituent": "bromo", "molecule": "CC(C)N1CCN(Br)CC1", "product": "CC(C)N1CC[NH+](Br)CC1", "proton_affinity_kj_per_mol": 913.1}
{"substituent": "H", "molecule": "CC(C)N1CCNCC1", "product": "CC(C)N1CC[NH2+]CC1", "proton_affinity_kj_per_mol": 956.2}
{"substituent": "cyclopropyl", "molecule": "CC(C)N1CCN(C2CC2)CC1", "product": "CC(C)N1CC[NH+](C2CC2)CC1", "proton_affinity_kj_per_mol": 971.6}
{"substituent": "dimethylamino", "molecule": "CC(C)N1CCN(N(C)C)CC1", "product": "CC(C)N1CC[NH+](N(C)C)CC1", "proton_affinity_kj_per_mol": 994.1}
{"substituent": "tert-butyl", "molecule": "CC(C)N1CCN(C(C)(C)C)CC1", "product": "CC(C)N1CC[NH+](C(C)(C)C)CC1", "proton_affinity_kj_per_mol": 998.3}
{"substituent": "benzyl", "molecule": "CC(C)N1CCN(Cc2ccccc2)CC1", "product": "CC(C)N1CC[NH+](Cc2ccccc2)CC1", "proton_affinity_kj_per_mol": 1005.8}